Tautomers, calculated (gas phase, 298.15 K, from a machine-learned potential, ±0.6 kcal/mol)

| tautomer A | tautomer B | ΔH (A to B) (kcal/mol) | ΔG (A to B) (kcal/mol) |
| --- | --- | --- | --- |
| N=C(CF)CC1CO1 | NC(=CF)CC1CO1 | 1.5 | 2.1 |
| N=C(CF)CC1CO1 | NC(=CC1CO1)CF | 0.6 | 1.0 |
| CC(C)c1ccnc(C(F)(F)F)n1 | CC(C)=C1C=CNC(C(F)(F)F)=N1 | 17.7 | 16.3 |
| CC(C)c1ccnc(C(F)(F)F)n1 | CC(C)=C1C=CN=C(C(F)(F)F)N1 | 18.0 | 17.1 |
| COC(=O)CC(=NC[N+](=O)[O-])OC | COC(=O)CC(=NC=[N+]([O-])O)OC | 8.0 | 8.2 |
| COC(=O)CC(=NC[N+](=O)[O-])OC | COC(=O)C=C(NC[N+](=O)[O-])OC | -3.3 | -2.7 |
| COC(=O)CC(=NC[N+](=O)[O-])OC | COC(=O)C=C(NC=[N+]([O-])O)OC | 8.0 | 8.0 |
| COC(=O)CC(=NC[N+](=O)[O-])OC | COC(O)=CC(=NC[N+](=O)[O-])OC | 21.3 | 21.6 |
| CSc1cccc(C(=O)NCCO)c1 | CSc1cccc(C(O)=NCCO)c1 | 12.6 | 12.7 |
| COC(=O)COC(=O)NCC(C)C | COC(O)=COC(=O)NCC(C)C | 27.1 | 26.6 |
| COC(=O)COC(=O)NCC(C)C | COC(=O)COC(O)=NCC(C)C | 19.0 | 19.3 |
| COC(=O)COC(=O)NCC(C)C | COC(O)=COC(O)=NCC(C)C | 46.6 | 46.8 |
| CC(C)(C)C(=O)CC(=O)Br | CC(C)(C)C(=O)C=C(O)Br | 4.3 | 5.3 |
| CC(C)(C)C(=O)CC(=O)Br | CC(C)(C)C(O)=CC(=O)Br | -3.2 | -2.1 |
| CC(=O)N(C)CCCO | C=C(O)N(C)CCCO | 27.0 | 27.4 |
| O=C(CC1CC1)N=Cc1ccncc1 | OC(=CC1CC1)N=Cc1ccncc1 | 10.1 | 10.7 |
| CC(=O)ON1CCC(CO)CC1 | C=C(O)ON1CCC(CO)CC1 | 22.9 | 23.7 |
| CC(=O)OC1CCCC(C(C)=O)C1 | C=C(O)OC1CCCC(C(C)=O)C1 | 27.2 | 26.9 |
| CC(=O)OC1CCCC(C(C)=O)C1 | CC(=O)OC1CCCC(=C(C)O)C1 | 11.0 | 10.5 |
| CC(=O)OC1CCCC(C(C)=O)C1 | C=C(O)OC1CCCC(=C(C)O)C1 | 37.6 | 37.5 |
| CC(=O)OC1CCCC(C(C)=O)C1 | C=C(O)C1CCCC(OC(C)=O)C1 | 11.9 | 11.5 |
| O=C(O)CP(=O)(O)O | O=P(O)(O)C=C(O)O | 14.7 | 15.0 |
| CC(C#N)C(N)=O | CC(C#N)C(=N)O | 12.8 | 13.0 |
| CC(C#N)C(N)=O | CC(C#N)=C(N)O | 14.6 | 14.1 |